# Isomers of C4H6FNO2 (computed, isolated molecules, 298.15 K, from a machine-learned potential, ±0.016 eV)

| isomer | ΔH relative to the lowest isomer listed (eV) |
| --- | --- |
| O=C1C[C@@H](O)CN1F | 0.000 |
| C=C(C)N(F)C(=O)O | 0.034 |